**Heats of reaction, calculated (isolated molecules, 298.15 K, ±4 kJ/mol)**

reaction: type, heat of reaction (kJ/mol), ΔG (kJ/mol)
- CCCCC1C=C1c1ccc(C#N)cc1 ⇌ N#Cc1ccc(C2=CC2C2CCC2)cc1 + hydrogen ([H][H]): reverse of the opening of the four-membered ring with hydrogen, 140, 110
- N#Cc1ccc(C2=CC2C2CCC2)cc1Cl + hydrogen chloride (Cl) ⇌ N#Cc1ccc(C2=CC2C2CCC2)cc1 + chlorine (ClCl): reverse of the chlorination of the aromatic ring, 114, 111